Computed effects of one substituent (gas phase, 298.15 K, machine-learned potential, ±0.6 kcal/mol)

Bond dissociation enthalpy:

substituent: molecule; product; bond dissociation enthalpy (kcal/mol)
- bromo: CC(C)(Br)CC1CC1; [CH2]C(C)(Br)CC1CC1 + [H]; 99.7
- methylthio: CSC(C)(C)CC1CC1; [CH2]C(C)(CC1CC1)SC + [H]; 100.4
- mercapto: CC(C)(S)CC1CC1; [CH2]C(C)(S)CC1CC1 + [H]; 100.8
- methylsulfonyl: CC(C)(CC1CC1)S(C)(=O)=O; [CH2]C(C)(CC1CC1)S(C)(=O)=O + [H]; 101.0
- carbamoyl: CC(C)(CC1CC1)C(N)=O; [CH2]C(C)(CC1CC1)C(N)=O + [H]; 101.0
- tert-butyl: CC(C)(C)C(C)(C)CC1CC1; [CH2]C(C)(CC1CC1)C(C)(C)C + [H]; 101.2
- isopropyl: CC(C)C(C)(C)CC1CC1; [CH2]C(C)(CC1CC1)C(C)C + [H]; 101.3
- dimethylamino: CN(C)C(C)(C)CC1CC1; [CH2]C(C)(CC1CC1)N(C)C + [H]; 101.3
- acetyl: CC(=O)C(C)(C)CC1CC1; [CH2]C(C)(CC1CC1)C(C)=O + [H]; 101.4
- formyl: CC(C)(C=O)CC1CC1; [CH2]C(C)(C=O)CC1CC1 + [H]; 101.5
- chloro: CC(C)(Cl)CC1CC1; [CH2]C(C)(Cl)CC1CC1 + [H]; 101.6
- hydroxymethyl: CC(C)(CO)CC1CC1; [CH2]C(C)(CO)CC1CC1 + [H]; 101.6
- cyclopropyl: CC(C)(CC1CC1)C1CC1; [CH2]C(C)(CC1CC1)C1CC1 + [H]; 101.7
- amino: CC(C)(N)CC1CC1; [CH2]C(C)(N)CC1CC1 + [H]; 101.8
- H: CC(C)CC1CC1; [CH2]C(C)CC1CC1 + [H]; 101.8
- aminomethyl: CC(C)(CN)CC1CC1; [CH2]C(C)(CN)CC1CC1 + [H]; 101.9
- ethyl: CCC(C)(C)CC1CC1; [CH2]C(C)(CC)CC1CC1 + [H]; 101.9
- methyl: CC(C)(C)CC1CC1; [CH2]C(C)(C)CC1CC1 + [H]; 102.0
- phenyl: CC(C)(CC1CC1)c1ccccc1; [CH2]C(C)(CC1CC1)c1ccccc1 + [H]; 102.1
- methoxy: COC(C)(C)CC1CC1; [CH2]C(C)(CC1CC1)OC + [H]; 102.1
- hydroxy: CC(C)(O)CC1CC1; [CH2]C(C)(O)CC1CC1 + [H]; 102.2
- benzyl: CC(C)(Cc1ccccc1)CC1CC1; [CH2]C(C)(Cc1ccccc1)CC1CC1 + [H]; 102.3
- methoxycarbonyl: COC(=O)C(C)(C)CC1CC1; [CH2]C(C)(CC1CC1)C(=O)OC + [H]; 102.3
- carboxy: CC(C)(CC1CC1)C(=O)O; [CH2]C(C)(CC1CC1)C(=O)O + [H]; 102.4
- vinyl: C=CC(C)(C)CC1CC1; [CH2]C(C)(C=C)CC1CC1 + [H]; 102.6
- trifluoromethyl: CC(C)(CC1CC1)C(F)(F)F; [CH2]C(C)(CC1CC1)C(F)(F)F + [H]; 102.7
- acetoxy: CC(=O)OC(C)(C)CC1CC1; [CH2]C(C)(CC1CC1)OC(C)=O + [H]; 102.8
- acetamido: CC(=O)NC(C)(C)CC1CC1; [CH2]C(C)(CC1CC1)NC(C)=O + [H]; 103.0
- nitro: CC(C)(CC1CC1)[N+](=O)[O-]; [CH2]C(C)(CC1CC1)[N+](=O)[O-] + [H]; 103.1
- ethynyl: C#CC(C)(C)CC1CC1; C#CC([CH2])(C)CC1CC1 + [H]; 103.2
- fluoro: CC(C)(F)CC1CC1; [CH2]C(C)(F)CC1CC1 + [H]; 103.4
- cyano: CC(C)(C#N)CC1CC1; [CH2]C(C)(C#N)CC1CC1 + [H]; 103.5

Oxidation of the C(=O)-H group with hydrogen peroxide with OO:

substituent: molecule; product; reaction enthalpy (kcal/mol)
- dimethylamino: CN(C)C(=O)C=O; CN(C)C(=O)C(=O)O + O; -89.4
- 4-aminophenyl: Nc1ccc(C(=O)C=O)cc1; Nc1ccc(C(=O)C(=O)O)cc1 + O; -88.9
- trimethylsilyl: C[Si](C)(C)C(=O)C=O; C[Si](C)(C)C(=O)C(=O)O + O; -88.9
- 2-furyl: O=CC(=O)c1ccco1; O=C(O)C(=O)c1ccco1 + O; -88.6
- dihydroxyboryl: O=CC(=O)B(O)O; O=C(O)C(=O)B(O)O + O; -88.4
- 4-methylphenyl: Cc1ccc(C(=O)C=O)cc1; Cc1ccc(C(=O)C(=O)O)cc1 + O; -88.4
- cyclobutyl: O=CC(=O)C1CCC1; O=C(O)C(=O)C1CCC1 + O; -88.3
- phenyl: O=CC(=O)c1ccccc1; O=C(O)C(=O)c1ccccc1 + O; -88.3
- dimethylphosphino: CP(C)C(=O)C=O; CP(C)C(=O)C(=O)O + O; -88.3
- 4-chlorophenyl: O=CC(=O)c1ccc(Cl)cc1; O=C(O)C(=O)c1ccc(Cl)cc1 + O; -88.2
- cyclopropyl: O=CC(=O)C1CC1; O=C(O)C(=O)C1CC1 + O; -88.2
- isopropenyl: C=C(C)C(=O)C=O; C=C(C)C(=O)C(=O)O + O; -88.1
- ethyl: CCC(=O)C=O; CCC(=O)C(=O)O + O; -88.1
- acetamido: CC(=O)NC(=O)C=O; CC(=O)NC(=O)C(=O)O + O; -88.1
- vinyl: C=CC(=O)C=O; C=CC(=O)C(=O)O + O; -88.1
- methoxymethyl: COCC(=O)C=O; COCC(=O)C(=O)O + O; -88.0
- aminomethyl: NCC(=O)C=O; NCC(=O)C(=O)O + O; -87.9
- fluoromethyl: O=CC(=O)CF; O=C(O)C(=O)CF + O; -87.9
- 4-(trifluoromethyl)phenyl: O=CC(=O)c1ccc(C(F)(F)F)cc1; O=C(O)C(=O)c1ccc(C(F)(F)F)cc1 + O; -87.8
- hydroxy: O=CC(=O)O; O=C(O)C(=O)O + O; -87.8
- 4-cyanophenyl: N#Cc1ccc(C(=O)C=O)cc1; N#Cc1ccc(C(=O)C(=O)O)cc1 + O; -87.8
- 4-pyridyl: O=CC(=O)c1ccncc1; O=C(O)C(=O)c1ccncc1 + O; -87.8
- propargyl: C#CCC(=O)C=O; C#CCC(=O)C(=O)O + O; -87.8
- allyl: C=CCC(=O)C=O; C=CCC(=O)C(=O)O + O; -87.8
- chloromethyl: O=CC(=O)CCl; O=C(O)C(=O)CCl + O; -87.7
- 2-oxopropyl: CC(=O)CC(=O)C=O; CC(=O)CC(=O)C(=O)O + O; -87.7
- 2-hydroxyethyl: O=CC(=O)CCO; O=C(O)C(=O)CCO + O; -87.5
- propynyl: CC#CC(=O)C=O; CC#CC(=O)C(=O)O + O; -87.4
- hydroxymethyl: O=CC(=O)CO; O=C(O)C(=O)CO + O; -87.3
- H: glyoxal, O=CC=O; O=CC(=O)O + O; -87.2
- carboxy: O=CC(=O)C(=O)O; O=C(O)C(=O)C(=O)O + O; -87.1
- methoxy: COC(=O)C=O; COC(=O)C(=O)O + O; -87.0
- carbamoyl: NC(=O)C(=O)C=O; NC(=O)C(=O)C(=O)O + O; -87.0
- ethynyl: C#CC(=O)C=O; C#CC(=O)C(=O)O + O; -86.9
- difluoromethyl: O=CC(=O)C(F)F; O=C(O)C(=O)C(F)F + O; -86.7
- acetyl: CC(=O)C(=O)C=O; CC(=O)C(=O)C(=O)O + O; -86.7
- formyl: O=CC(=O)C=O; O=CC(=O)C(=O)O + O; -86.6
- acetoxy: CC(=O)OC(=O)C=O; CC(=O)OC(=O)C(=O)O + O; -86.0
- trifluoromethyl: O=CC(=O)C(F)(F)F; O=C(O)C(=O)C(F)(F)F + O; -85.9
- methylsulfonyl: CS(=O)(=O)C(=O)C=O; CS(=O)(=O)C(=O)C(=O)O + O; -85.3

Oxidation of the sulfur atom with hydrogen peroxide with OO:

substituent: molecule; product; reaction enthalpy (kcal/mol)
- nitro: CC(=O)NCSC(=O)C[N+](=O)[O-]; CC(=O)NCS(=O)C(=O)C[N+](=O)[O-] + O; -43.0
- H: CC(=O)NCSC(C)=O; CC(=O)NCS(=O)C(C)=O + O; -41.8
- dihydroxyboryl: CC(=O)NCSC(=O)CB(O)O; CC(=O)NCS(=O)C(=O)CB(O)O + O; -41.6
- oxiranyl: CC(=O)NCSC(=O)CC1CO1; CC(=O)NCS(=O)C(=O)CC1CO1 + O; -41.6
- 4-chlorophenyl: CC(=O)NCSC(=O)Cc1ccc(Cl)cc1; CC(=O)NCS(=O)C(=O)Cc1ccc(Cl)cc1 + O; -41.5
- acetoxy: CC(=O)NCSC(=O)COC(C)=O; CC(=O)NCS(=O)C(=O)COC(C)=O + O; -38.9